Isomers, computed (gas phase, 298.15 K)

**C11H12S (±0.2 kcal/mol)**

isomer,enthalpy above the lowest of these (kcal/mol)
S/C=C(\c1ccccc1)C1CC1,1.0
S/C=C(/c1ccccc1)C1CC1,0.0

**C9H8BrNO2 (±0.2 kcal/mol)**

isomer,enthalpy above the lowest of these (kcal/mol)
O=C(CBr)/N=C\Oc1ccccc1,1.8
O=C(CBr)/N=C/Oc1ccccc1,0.0

**C5H5F3O3 (±0.5 kcal/mol)**

isomer,enthalpy above the lowest of these (kcal/mol)
O=C/C=C/[C@H](O)OC(F)(F)F,28.5
O=CCC(=O)OCC(F)(F)F,13.5
O=C(O)/C=C/COC(F)(F)F,9.9
O=C(CF)OC(=O)CC(F)F,15.3
C=CC(=O)OCOC(F)(F)F,19.2
O=C[C@H](CC(=O)O)C(F)(F)F,0.0

**C10H11ClN2 (±0.6 kcal/mol)**

isomer,enthalpy above the lowest of these (kcal/mol)
N#Cc1ccc([C@H](Cl)CCN)cc1,5.8
CN(C)c1cc2cccc(Cl)c2[nH]1,5.8
N#C[C@H](CN)Cc1ccc(Cl)cc1,6.7
N#C[C@H](CCCl)c1ccc(N)cc1,1.5
N#CCC[C@H](Cl)c1ccc(N)cc1,0.0
N#CC[C@H](Cl)Cc1ccc(N)cc1,0.1
N#C[C@H](Cl)CCc1ccc(N)cc1,5.5
N#Cc1ccc(C[C@H](Cl)CN)cc1,3.6

**C13H11ClFNO3S (±0.9 kcal/mol)**

isomer,enthalpy above the lowest of these (kcal/mol)
C[C@](CC(N)=O)(C(=O)O)c1cc2scc(F)c2cc1Cl,0.0
COc1c(Cl)ccc(O)c1COc1cnc(F)c(S)c1,50.5

**C10H13N3O3 (±0.7 kcal/mol)**

isomer,enthalpy above the lowest of these (kcal/mol)
O=C(c1ncn[nH]1)[C@]12CCC[C@H]1OCOC2,16.3
CC(=O)Nc1c(NN)cccc1C(=O)CO,7.9
COC(=O)c1cc(N(C)C)nc(C(C)=O)n1,0.0
CN(Cc1ccc(N)cc1)C(=O)C[N+](=O)[O-],54.4
CC(=O)Nc1cccc([N+](=O)[O-])c1N(C)C,59.4

**C13H16O (±0.6 kcal/mol)**

isomer,enthalpy above the lowest of these (kcal/mol)
COc1ccc(C2=C[C@H]2C(C)C)cc1,48.9
CCCC(=O)/C=C/Cc1ccccc1,0.0
Cc1ccc(C(=O)CC2CCC2)cc1,3.7
COc1ccc([C@H]2C[C@@H]2C2CC2)cc1,39.3
C=C(C)[C@H]1C=CCC[C@@H]1c1ccco1,22.0
C(=C/Oc1ccccc1)/CC1CCC1,29.1

**C7H11NO3 (±0.2 kcal/mol)**

isomer,enthalpy above the lowest of these (kcal/mol)
O=C[C@H]1CCCC[C@H]1[N+](=O)[O-],1.8
O=C[C@H]1CCCC[C@@H]1[N+](=O)[O-],0.0